Computed conformers (isolated molecules, atoms numbered as in the SMILES, hydrogens last, ±0.1 kcal/mol)

**CN[C@@]1(N(CNO)[C@@H](O)c2ncn(C(F)(F)F)n2)CCCCN1**

conformer: shape | energy above the lowest (kcal/mol)
- 1: C1-N2-C3-N4 69°; N2-C3-N4-C5 41°; C3-N4-C5-N6 139°; N4-C5-N6-O7 -70°; C5-N6-O7-H31 96°; hydrogen bond O7-H···N11 2.12 Å; hydrogen bond O9-H···N18 2.08 Å | 0.00
- 2: C1-N2-C3-N4 68°; N2-C3-N4-C5 -73°; C3-N4-C5-N6 129°; N4-C5-N6-O7 -161°; C5-N6-O7-H31 -125°; N2 on C3 axial; N4 on C3 equatorial; hydrogen bond O9-H···N11 2.17 Å | 0.20
- 3: C1-N2-C3-N4 60°; N2-C3-N4-C5 64°; C3-N4-C5-N6 -101°; N4-C5-N6-O7 84°; C5-N6-O7-H31 126°; N2 on C3 axial; N4 on C3 equatorial; hydrogen bond N2-H···O7 2.21 Å; hydrogen bond O9-H···N18 2.18 Å; hydrogen bond N23-H···O9 2.18 Å | 0.90
- 4: C1-N2-C3-N4 66°; N2-C3-N4-C5 31°; C3-N4-C5-N6 63°; N4-C5-N6-O7 166°; C5-N6-O7-H31 127°; N2 on C3 axial; N4 on C3 equatorial; hydrogen bond N6-H···N11 2.23 Å; hydrogen bond N23-H···O9 2.17 Å | 1.40
- 5: C1-N2-C3-N4 -162°; N2-C3-N4-C5 -174°; C3-N4-C5-N6 99°; N4-C5-N6-O7 -93°; C5-N6-O7-H31 40°; N2 on C3 axial; N4 on C3 equatorial; hydrogen bond O7-H···N23 1.87 Å; hydrogen bond O9-H···N11 2.12 Å | 3.16

**CN[C@@]1(N(N)/C=C/[C@@H]2CCCc3scnc32)C[C@@H](C)CN1**

- 1: C1-N2-C3-N4 54°; N2-C3-N4-N5 62°; C3-N4-N5-H26 96°; C3-N4-C6-C7 -143°; C6-C7-C8-C9 110° | 0.00
- 2: C1-N2-C3-N4 54°; N2-C3-N4-N5 62°; C3-N4-N5-H26 97°; C3-N4-C6-C7 -145°; C6-C7-C8-C9 -13° | 1.55
- 3: C1-N2-C3-N4 70°; N2-C3-N4-N5 61°; C3-N4-N5-H26 -48°; C3-N4-C6-C7 -139°; C6-C7-C8-C9 108° | 2.21
- 4: C1-N2-C3-N4 178°; N2-C3-N4-N5 -71°; C3-N4-N5-H26 88°; C3-N4-C6-C7 -143°; C6-C7-C8-C9 -10° | 2.23
- 5: C1-N2-C3-N4 179°; N2-C3-N4-N5 60°; C3-N4-N5-H26 141°; C3-N4-C6-C7 150°; C6-C7-C8-C9 113° | 2.60